Conformers, calculated (gas phase, atoms numbered as in the SMILES, hydrogens last, ±0.004 eV):

**O=C[C@H](C[C@H]1CO1)c1ccncc1**

conformer: shape | ΔE (eV)
1: O1-C2-C3-C4 37°; C2-C3-C4-C5 67°; C3-C4-C5-C6 -83°; C2-C3-C8-C9 -125° | 0.000
2: O1-C2-C3-C4 7°; C2-C3-C4-C5 67°; C3-C4-C5-C6 89°; C2-C3-C8-C9 61° | 0.003
3: O1-C2-C3-C4 -106°; C2-C3-C4-C5 179°; C3-C4-C5-C6 -139°; C2-C3-C8-C9 65° | 0.014
4: O1-C2-C3-C4 -5°; C2-C3-C4-C5 -66°; C3-C4-C5-C6 -152°; C2-C3-C8-C9 -133° | 0.015
5: O1-C2-C3-C4 119°; C2-C3-C4-C5 170°; C3-C4-C5-C6 95°; C2-C3-C8-C9 58° | 0.029

**O=C[C@H](CCC(=O)O)C(=O)O**

1: O1-C2-C3-C4 106°; C2-C3-C4-C5 163°; C3-C4-C5-C6 -70°; C4-C5-C6-O7 -1°; C5-C6-O8-H18 -180°; hydrogen bond O11-H···O1 1.76 Å | 0.000
2: O1-C2-C3-C4 155°; C2-C3-C4-C5 152°; C3-C4-C5-C6 -68°; C4-C5-C6-O7 2°; C5-C6-O8-H18 -180°; hydrogen bond O11-H···O1 1.76 Å | 0.004
3: O1-C2-C3-C4 -10°; C2-C3-C4-C5 -68°; C3-C4-C5-C6 -179°; C4-C5-C6-O7 0°; C5-C6-O8-H18 180° | 0.026
4: O1-C2-C3-C4 -6°; C2-C3-C4-C5 154°; C3-C4-C5-C6 57°; C4-C5-C6-O7 -82°; C5-C6-O8-H18 -175° | 0.028
5: O1-C2-C3-C4 -97°; C2-C3-C4-C5 56°; C3-C4-C5-C6 -83°; C4-C5-C6-O7 -13°; C5-C6-O8-H18 180° | 0.049

19
O=C[C@H](CCC(=O)O)C(=O)O conformer 1, 0.000 eV
O 1.04 -1.64 2.65
C 1.25 -1.21 1.53
C 0.20 -0.81 0.54
C 0.20 0.74 0.50
C -0.49 1.31 -0.73
C 0.30 1.06 -1.98
O 1.37 0.51 -2.03
O -0.32 1.55 -3.07
C -1.21 -1.32 0.77
O -2.02 -1.31 -0.11
O -1.53 -1.73 2.00
H 2.29 -1.05 1.20
H 0.53 -1.16 -0.44
H 1.23 1.08 0.52
H -0.29 1.11 1.40
H -1.48 0.89 -0.87
H -0.61 2.39 -0.63
H 0.25 1.35 -3.82
H -0.71 -1.75 2.55

19
O=C[C@H](CCC(=O)O)C(=O)O conformer 2, 0.004 eV
O -2.37 1.62 1.64
C -1.32 1.54 1.04
C -0.82 0.30 0.34
C 0.16 0.64 -0.78
C 1.18 -0.45 -1.07
C 2.15 -0.63 0.06
O 2.14 -0.03 1.11
O 3.08 -1.57 -0.22
C -1.91 -0.68 -0.13
O -1.73 -1.40 -1.07
O -3.03 -0.72 0.59
H -0.63 2.39 1.02
H -0.27 -0.22 1.13
H -0.40 0.85 -1.69
H 0.69 1.55 -0.51
H 0.69 -1.40 -1.26
H 1.76 -0.21 -1.96
H 3.66 -1.62 0.55
H -3.03 0.05 1.21

19
O=C[C@H](CCC(=O)O)C(=O)O conformer 3, 0.026 eV
O 1.59 -0.36 2.17
C 0.98 0.67 2.02
C -0.31 0.76 1.22
C -0.62 -0.50 0.41
C 0.36 -0.73 -0.72
C 0.01 -1.96 -1.52
O -0.92 -2.69 -1.30
O 0.88 -2.16 -2.53
C -0.26 1.99 0.34
O 0.71 2.69 0.17
O -1.44 2.23 -0.25
H 1.31 1.60 2.49
H -1.11 0.92 1.94
H -1.63 -0.43 0.02
H -0.59 -1.35 1.09
H 1.38 -0.85 -0.35
H 0.38 0.11 -1.42
H 0.59 -2.96 -2.98
H -1.33 3.01 -0.80

19
O=C[C@H](CCC(=O)O)C(=O)O conformer 4, 0.028 eV
O -0.84 2.30 2.12
C -0.38 2.26 1.01
C -0.25 0.98 0.20
C -0.62 -0.26 0.99
C -1.12 -1.42 0.12
C -0.10 -1.82 -0.91
O 0.05 -1.26 -1.97
O 0.65 -2.86 -0.53
C 1.15 0.92 -0.37
O 2.01 0.16 -0.02
O 1.34 1.88 -1.29
H -0.03 3.17 0.50
H -0.91 1.12 -0.67
H -1.41 0.00 1.70
H 0.24 -0.58 1.58
H -1.34 -2.28 0.76
H -2.02 -1.12 -0.41
H 1.32 -2.99 -1.21
H 2.25 1.79 -1.60